Conformers, computed (gas phase, atoms numbered as in the SMILES, hydrogens last, ±0.004 eV)

CC#CCc1cccc(C(F)(F)F)c1

conformer: shape | ΔE (eV)
1: C3-C4-C5-C6 93°; C8-C9-C10-F11 30° | 0.000
2: C3-C4-C5-C6 -92°; C8-C9-C10-F11 -151° | 0.000

Cc1ccc(CC(O)(O)S)cc1

1: C4-C5-C6-C7 97°; C5-C6-C7-O8 -55°; C6-C7-O8-H20 47°; C6-C7-O9-H21 -179°; C6-C7-S10-H22 -67° | 0.000
2: C4-C5-C6-C7 81°; C5-C6-C7-O8 54°; C6-C7-O8-H20 -46°; C6-C7-O9-H21 176°; C6-C7-S10-H22 -83° | 0.016
3: C4-C5-C6-C7 104°; C5-C6-C7-O8 67°; C6-C7-O8-H20 -171°; C6-C7-O9-H21 -66°; C6-C7-S10-H22 59° | 0.031
4: C4-C5-C6-C7 78°; C5-C6-C7-O8 173°; C6-C7-O8-H20 172°; C6-C7-O9-H21 155°; C6-C7-S10-H22 -65° | 0.035
5: C4-C5-C6-C7 -76°; C5-C6-C7-O8 66°; C6-C7-O8-H20 -175°; C6-C7-O9-H21 65°; C6-C7-S10-H22 51° | 0.060

O=C1CC[C@@H](S)C[C@@H]1F

conformer: shape; ΔE (eV)
1: C4-C5-S6-H15 62°; 0.000
2: C4-C5-S6-H15 -62°; 0.018
3: C4-C5-S6-H15 -61°; 0.050
4: C4-C5-S6-H15 60°; 0.081
5: C4-C5-S6-H15 -173°; 0.215

FCNC(=S)NF

conformer: shape | ΔE (eV)
1: F1-C2-N3-C4 91°; C2-N3-C4-S5 6°; N3-C4-N6-F7 27° | 0.000
2: F1-C2-N3-C4 -178°; C2-N3-C4-S5 -1°; N3-C4-N6-F7 -26° | 0.096
3: F1-C2-N3-C4 100°; C2-N3-C4-S5 168°; N3-C4-N6-F7 -46° | 0.168
4: F1-C2-N3-C4 71°; C2-N3-C4-S5 175°; N3-C4-N6-F7 -176° | 0.258
5: F1-C2-N3-C4 89°; C2-N3-C4-S5 15°; N3-C4-N6-F7 -179° | 0.316

OCC/C=N/Cc1cccs1

1: H12-O1-C2-C3 -64°; O1-C2-C3-C4 63°; C2-C3-C4-N5 -5°; C4-N5-C6-C7 121°; N5-C6-C7-C8 -125°; hydrogen bond O1-H···N5 2.16 Å | 0.000
2: H12-O1-C2-C3 -64°; O1-C2-C3-C4 63°; C2-C3-C4-N5 -6°; C4-N5-C6-C7 117°; N5-C6-C7-C8 129°; hydrogen bond O1-H···N5 2.14 Å | 0.004
3: H12-O1-C2-C3 64°; O1-C2-C3-C4 -63°; C2-C3-C4-N5 10°; C4-N5-C6-C7 120°; N5-C6-C7-C8 -125°; hydrogen bond O1-H···N5 2.12 Å | 0.007
4: H12-O1-C2-C3 64°; O1-C2-C3-C4 -63°; C2-C3-C4-N5 9°; C4-N5-C6-C7 118°; N5-C6-C7-C8 123°; hydrogen bond O1-H···N5 2.11 Å | 0.008
5: H12-O1-C2-C3 -62°; O1-C2-C3-C4 63°; C2-C3-C4-N5 -8°; C4-N5-C6-C7 123°; N5-C6-C7-C8 33°; hydrogen bond O1-H···N5 2.11 Å | 0.040

OCC/C=N\Cc1cccs1

1: H12-O1-C2-C3 50°; O1-C2-C3-C4 57°; C2-C3-C4-N5 -120°; C4-N5-C6-C7 79°; N5-C6-C7-C8 -127° | 0.000
2: H12-O1-C2-C3 45°; O1-C2-C3-C4 -76°; C2-C3-C4-N5 114°; C4-N5-C6-C7 -87°; N5-C6-C7-C8 -30° | 0.021
3: H12-O1-C2-C3 -76°; O1-C2-C3-C4 180°; C2-C3-C4-N5 -103°; C4-N5-C6-C7 71°; N5-C6-C7-C8 -128° | 0.029
4: H12-O1-C2-C3 175°; O1-C2-C3-C4 176°; C2-C3-C4-N5 103°; C4-N5-C6-C7 -73°; N5-C6-C7-C8 129° | 0.030
5: H12-O1-C2-C3 -171°; O1-C2-C3-C4 64°; C2-C3-C4-N5 104°; C4-N5-C6-C7 -74°; N5-C6-C7-C8 132° | 0.034